## Conformers (computed, gas phase, atoms numbered as in the SMILES, hydrogens last, ±0.004 eV)

### C=CC[C@@H](C[C@@H]1CO1)OC(C)=O

{"conformer": "1", "shape": "C1-C2-C3-C4 118°; C2-C3-C4-C5 173°; C3-C4-C5-C6 -70°; C4-C5-C6-C7 151°; C3-C4-O9-C10 154°", "relative_energy_ev": 0.000}
{"conformer": "2", "shape": "C1-C2-C3-C4 119°; C2-C3-C4-C5 176°; C3-C4-C5-C6 -179°; C4-C5-C6-C7 -95°; C3-C4-O9-C10 137°", "relative_energy_ev": 0.001}
{"conformer": "3", "shape": "C1-C2-C3-C4 122°; C2-C3-C4-C5 -57°; C3-C4-C5-C6 -175°; C4-C5-C6-C7 142°; C3-C4-O9-C10 82°", "relative_energy_ev": 0.004}
{"conformer": "4", "shape": "C1-C2-C3-C4 114°; C2-C3-C4-C5 -63°; C3-C4-C5-C6 -69°; C4-C5-C6-C7 149°; C3-C4-O9-C10 82°", "relative_energy_ev": 0.007}
{"conformer": "5", "shape": "C1-C2-C3-C4 116°; C2-C3-C4-C5 -179°; C3-C4-C5-C6 -67°; C4-C5-C6-C7 150°; C3-C4-O9-C10 99°", "relative_energy_ev": 0.009}

### C=CC[C@@H](C[C@H]1CO1)OC(C)=O

{"conformer": "1", "shape": "C1-C2-C3-C4 119°; C2-C3-C4-C5 176°; C3-C4-C5-C6 179°; C4-C5-C6-C7 -150°; C3-C4-O9-C10 143°", "relative_energy_ev": 0.000}
{"conformer": "2", "shape": "C1-C2-C3-C4 118°; C2-C3-C4-C5 173°; C3-C4-C5-C6 55°; C4-C5-C6-C7 -152°; C3-C4-O9-C10 152°", "relative_energy_ev": 0.014}
{"conformer": "3", "shape": "C1-C2-C3-C4 125°; C2-C3-C4-C5 -55°; C3-C4-C5-C6 -60°; C4-C5-C6-C7 -137°; C3-C4-O9-C10 81°", "relative_energy_ev": 0.029}
{"conformer": "4", "shape": "C1-C2-C3-C4 121°; C2-C3-C4-C5 -58°; C3-C4-C5-C6 -175°; C4-C5-C6-C7 91°; C3-C4-O9-C10 83°", "relative_energy_ev": 0.037}
{"conformer": "5", "shape": "C1-C2-C3-C4 128°; C2-C3-C4-C5 -59°; C3-C4-C5-C6 -68°; C4-C5-C6-C7 101°; C3-C4-O9-C10 154°", "relative_energy_ev": 0.043}

### C=CC[C@@H](CCC)OC(C)=O

{"conformer": "1", "shape": "C1-C2-C3-C4 -119°; C2-C3-C4-C5 69°; C3-C4-C5-C6 -177°; C4-C5-C6-C7 178°; C3-C4-O8-C9 83°", "relative_energy_ev": 0.000}
{"conformer": "2", "shape": "C1-C2-C3-C4 118°; C2-C3-C4-C5 180°; C3-C4-C5-C6 179°; C4-C5-C6-C7 60°; C3-C4-O8-C9 104°", "relative_energy_ev": 0.011}
{"conformer": "3", "shape": "C1-C2-C3-C4 123°; C2-C3-C4-C5 -54°; C3-C4-C5-C6 -62°; C4-C5-C6-C7 -175°; C3-C4-O8-C9 82°", "relative_energy_ev": 0.020}
{"conformer": "4", "shape": "C1-C2-C3-C4 124°; C2-C3-C4-C5 -54°; C3-C4-C5-C6 -61°; C4-C5-C6-C7 -174°; C3-C4-O8-C9 84°", "relative_energy_ev": 0.024}
{"conformer": "5", "shape": "C1-C2-C3-C4 -117°; C2-C3-C4-C5 -62°; C3-C4-C5-C6 -173°; C4-C5-C6-C7 180°; C3-C4-O8-C9 78°", "relative_energy_ev": 0.027}

### C=CC[C@@H](CCO)OC(C)=O

{"conformer": "1", "shape": "C1-C2-C3-C4 -117°; C2-C3-C4-C5 70°; C3-C4-C5-C6 177°; C4-C5-C6-O7 -78°; C5-C6-O7-H22 46°", "relative_energy_ev": 0.000}
{"conformer": "2", "shape": "C1-C2-C3-C4 120°; C2-C3-C4-C5 -57°; C3-C4-C5-C6 -172°; C4-C5-C6-O7 62°; C5-C6-O7-H22 67°", "relative_energy_ev": 0.043}
{"conformer": "3", "shape": "C1-C2-C3-C4 110°; C2-C3-C4-C5 66°; C3-C4-C5-C6 -178°; C4-C5-C6-O7 63°; C5-C6-O7-H22 -175°", "relative_energy_ev": 0.046}
{"conformer": "4", "shape": "C1-C2-C3-C4 117°; C2-C3-C4-C5 -179°; C3-C4-C5-C6 -176°; C4-C5-C6-O7 176°; C5-C6-O7-H22 68°", "relative_energy_ev": 0.047}
{"conformer": "5", "shape": "C1-C2-C3-C4 -120°; C2-C3-C4-C5 173°; C3-C4-C5-C6 61°; C4-C5-C6-O7 -76°; C5-C6-O7-H22 -179°", "relative_energy_ev": 0.078}

### C=CC[C@@H](CCl)OC(C)=O

{"conformer": "1", "shape": "C1-C2-C3-C4 -115°; C2-C3-C4-C5 62°; C3-C4-C5-Cl6 59°; C3-C4-O7-C8 159°; C4-O7-C8-C9 179°", "relative_energy_ev": 0.000}
{"conformer": "2", "shape": "C1-C2-C3-C4 108°; C2-C3-C4-C5 54°; C3-C4-C5-Cl6 55°; C3-C4-O7-C8 159°; C4-O7-C8-C9 180°", "relative_energy_ev": 0.019}
{"conformer": "3", "shape": "C1-C2-C3-C4 -114°; C2-C3-C4-C5 63°; C3-C4-C5-Cl6 57°; C3-C4-O7-C8 82°; C4-O7-C8-C9 -178°", "relative_energy_ev": 0.020}
{"conformer": "4", "shape": "C1-C2-C3-C4 117°; C2-C3-C4-C5 -56°; C3-C4-C5-Cl6 -65°; C3-C4-O7-C8 83°; C4-O7-C8-C9 -180°", "relative_energy_ev": 0.024}
{"conformer": "5", "shape": "C1-C2-C3-C4 116°; C2-C3-C4-C5 -178°; C3-C4-C5-Cl6 -67°; C3-C4-O7-C8 100°; C4-O7-C8-C9 -176°", "relative_energy_ev": 0.029}

### C=CC[C@@H](CN)OC(C)=O

{"conformer": "1", "shape": "C1-C2-C3-C4 116°; C2-C3-C4-C5 -178°; C3-C4-C5-N6 180°; C4-C5-N6-H19 -58°; C3-C4-O7-C8 99°", "relative_energy_ev": 0.000}
{"conformer": "2", "shape": "C1-C2-C3-C4 -119°; C2-C3-C4-C5 69°; C3-C4-C5-N6 -177°; C4-C5-N6-H19 175°; C3-C4-O7-C8 82°", "relative_energy_ev": 0.010}
{"conformer": "3", "shape": "C1-C2-C3-C4 105°; C2-C3-C4-C5 58°; C3-C4-C5-N6 54°; C4-C5-N6-H19 65°; C3-C4-O7-C8 82°", "relative_energy_ev": 0.023}
{"conformer": "4", "shape": "C1-C2-C3-C4 117°; C2-C3-C4-C5 -179°; C3-C4-C5-N6 58°; C4-C5-N6-H19 65°; C3-C4-O7-C8 98°", "relative_energy_ev": 0.026}
{"conformer": "5", "shape": "C1-C2-C3-C4 123°; C2-C3-C4-C5 -57°; C3-C4-C5-N6 -174°; C4-C5-N6-H19 -66°; C3-C4-O7-C8 82°", "relative_energy_ev": 0.033}